Proton affinities (computed, gas phase, 298.15 K, ±2 kJ/mol)

CS(=O)(=O)C(F)CCN:

ion formed: atom; proton affinity (kJ/mol)
- CS(=O)(=O)C(F)CC[NH3+]: N; 945.6

CS(=O)C(F)CC#N:

- CS(=[OH+])C(F)CC#N: O; 847.1